Calculated electron affinities of radicals (gas phase, 298.15 K, from a machine-learned potential, ±2 kJ/mol):

radical: anion, electron affinity (kJ/mol)
[NH]CC=NOC(=O)CCc1ccccc1: [NH-]CC=NOC(=O)CCc1ccccc1, 178.4
NCC=NOC(=O)[CH]Cc1ccccc1: NCC=NOC(=O)[CH-]Cc1ccccc1, 197.1
Cc1nc2ccc(C([NH])=O)cc2[nH]1: Cc1nc2ccc(C([NH-])=O)cc2[nH]1, 289.3
CC1=Nc2ccc(C(N)=O)cc2[N]1: Cc1nc2ccc(C(N)=O)cc2[n-]1, 327.7